Computed geometry (gas phase, Å, at the energy minimum):

23
C8H9F3O3
C -2.7594 2.0160 0.1821
H 0.8945 -1.8029 -0.3468
H 0.1904 0.1079 -3.1605
O 2.2186 0.4120 -2.6152
H 1.4401 -0.7001 -4.2503
H 0.9238 0.6784 2.0065
H -1.7205 0.2204 -0.2659
C -1.7833 1.1277 0.3188
H 2.5839 -1.6328 -2.2289
C 0.9159 0.2817 -0.1002
H 1.2136 1.2361 -0.5158
C 0.2335 0.3572 1.2284
H -2.7993 2.9066 0.7901
O -0.7921 1.3075 1.2506
F -0.8254 -2.4557 2.9836
C -0.2878 -1.2559 2.8599
O -0.2706 -0.9428 1.5518
F -0.9891 -0.3962 3.5931
C 1.1744 -0.8435 -0.7614
F 0.9449 -1.2934 3.3790
C 1.8455 -0.8528 -2.0790
H -3.5327 1.8393 -0.5469
C 1.1809 -0.3147 -3.2730

Structure: C=CO[C@H](/C=C/[C@H]1CO1)OC(F)(F)F